A distorted molecule: calculated positions (Å) and forces (eV/Å, ±0.009); atoms in the order of the SMILES, hydrogens last

## C#CC[C@H]1C[C@@H]1/C=C/[SiH3]

Energy above the relaxed shape: 0.610 eV

atom x y z Fx Fy Fz
C1 -3.338 1.017 -2.104 -0.024 -0.002 0.003
C2 -2.139 1.050 -2.217 0.026 0.025 -0.013
C3 -0.682 1.083 -2.329 0.052 0.208 -0.052
C4 0.035 0.850 -1.015 -1.095 -0.605 0.465
C5 -0.515 1.358 0.283 -0.762 -0.989 -0.680
C6 -0.615 -0.172 -0.017 8.999 4.093 2.528
C7 0.437 -1.039 0.695 -1.469 -0.022 -0.660
C8 1.246 -0.739 1.723 -0.147 0.205 -0.223
Si9 2.406 -1.978 2.455 0.039 0.004 -0.072
H10 -4.396 0.991 -2.019 0.010 0.000 0.000
H11 -0.370 0.328 -3.053 0.010 0.002 0.018
H12 -0.384 2.052 -2.735 -0.023 0.016 -0.045
H13 1.114 0.865 -1.102 -0.048 -0.298 0.090
H14 0.183 1.758 1.002 -0.044 -0.302 0.129
H15 -1.481 1.840 0.256 0.051 0.240 -0.072
H16 -1.459 -0.553 -0.244 -5.672 -2.496 -1.555
H17 0.463 -2.047 0.287 0.134 -0.100 0.069
H18 1.198 0.264 2.135 -0.031 0.005 0.059
H19 3.812 -1.543 2.323 0.004 -0.005 0.010
H20 2.137 -2.172 3.895 -0.014 0.013 -0.006
H21 2.232 -3.265 1.750 0.001 0.007 0.006